Interaction energies, computed (isolated molecules, molecules kept rigid in the shapes that they have in contact, zero with the same shapes far apart, ±0.1 kcal/mol):

**OCCC1=CC1 and tetrahydrofuran (C1CCOC1), H···O**

| distance (Å) | energy (kcal/mol) |
| --- | --- |
| 1.51 | -3.5 |
| 1.71 | -7.7 |
| 1.91 | -8.6 |
| 2.11 | -8.1 |
| 2.31 | -7.2 |
| 2.61 | -5.7 |
| 2.91 | -4.3 |
| 3.41 | -2.8 |
| 3.91 | -1.8 |
| 4.91 | -0.8 |
| 5.91 | -0.4 |
| 7.91 | -0.1 |

**benzene (c1ccccc1) and 2-hydroxypyridine (Oc1ccccn1), C···H**

| distance (Å) | energy (kcal/mol) |
| --- | --- |
| 2.01 | -2.1 |
| 2.21 | -3.7 |
| 2.41 | -4.1 |
| 2.61 | -3.9 |
| 2.81 | -3.4 |
| 3.11 | -2.7 |
| 3.41 | -2.0 |
| 3.91 | -1.2 |
| 4.41 | -0.8 |
| 5.41 | -0.3 |
| 6.41 | -0.1 |
| 8.41 | 0.0 |